Tautomeric equilibria, calculated (isolated molecules, 298.15 K, ±0.7 kcal/mol)

tautomer A                          tautomer B                          ΔH (A to B) (kcal/mol)  ΔG (A to B) (kcal/mol)
CCn1nc([Si](C)(C)C)nc1CCCO          CCN1NC([Si](C)(C)C)=NC1=CCCO        36.9                    36.5
CCn1nc([Si](C)(C)C)nc1CCCO          CCN1N=C([Si](C)(C)C)NC1=CCCO        26.3                    25.7
CCn1ncnc1Oc1cn(C(N)=O)cc1C          CCn1ncnc1Oc1cn(C(=N)O)cc1C          15.0                    15.2
CN(C(=NO)n1ccnn1)C12CNCCC1CCCS2     CN(C(N=O)n1ccnn1)C12CNCCC1CCCS2     23.0                    22.7
CN(C(=O)C1CCCCN1)c1ncncn1           CN(C(O)=C1CCCCN1)c1ncncn1           11.0                    10.9
CN(C(=O)N(CCO)c1ccccn1)c1[nH]nnc1F  CN(C(=O)N(CCO)c1ccccn1)c1n[nH]nc1F  -0.9                    -1.3
CN(C(=O)N(CCO)c1ccccn1)c1[nH]nnc1F  CN(C(=O)N(CCO)c1ccccn1)c1nn[nH]c1F  8.7                     8.2